Calculated bonds broken and formed (gas phase, 298.15 K, bond dissociation enthalpies in kcal/mol, machine-learned potential, ±0.5 kcal/mol)

CC(O)C1CCNC1 + S -> CC(O)C1CCN(S)C1 + [H][H]: ΔH 20.4 kcal/mol
  broken: N-H in CC(O)C1CCNC1 93.6, S-H in S 90.9
  formed: N-S in CC(O)C1CCN(S)C1 60.0, H-H in [H][H] 104.1